## Electron affinities of radicals, calculated (isolated molecules, 298.15 K, machine-learned potential, ±0.4 kcal/mol)

radical	anion	electron affinity (kcal/mol)
[NH]C1COOC1	[NH-]C1COOC1	31.1
[C]#CCC=[O+][O-]	[C-]#CCC=[O+][O-]	81.1
C#C[CH]C=[O+][O-]	C#C[CH-]C=[O+][O-]	52.1
[O]c1cnccc1S	[O-]c1cnccc1S	63.9
Oc1cnccc1[S]	Oc1cnccc1[S-]	71.0